**Computed bond lengths and angles of CO[C@@H]1CN[C@@H]2OCC[C@H](C(F)F)[C@H]2C1 (gas phase, atoms numbered as in the SMILES, hydrogens last)**

| bond | length (Å) |
| --- | --- |
| C1-O2 | 1.410 |
| O2-C3 | 1.418 |
| C3-C4 | 1.522 |
| C4-N5 | 1.456 |
| N5-C6 | 1.441 |
| C6-O7 | 1.405 |
| O7-C8 | 1.416 |
| C8-C9 | 1.518 |
| C9-C10 | 1.526 |
| C10-C11 | 1.509 |
| C11-F12 | 1.362 |
| C11-F13 | 1.363 |
| C10-C14 | 1.530 |
| C14-C15 | 1.527 |
| C15-C3 | 1.527 |
| C14-C6 | 1.534 |

| angle | value (degrees) |
| --- | --- |
| C1-O2-C3 | 114.1 |
| O2-C3-C4 | 105.8 |
| O2-C3-C15 | 112.5 |
| C4-C3-C15 | 109.7 |
| C3-C4-N5 | 113.3 |
| C4-N5-C6 | 111.5 |
| N5-C6-O7 | 106.7 |
| N5-C6-C14 | 113.8 |
| O7-C6-C14 | 111.0 |
| C6-O7-C8 | 111.6 |
| O7-C8-C9 | 112.0 |
| C8-C9-C10 | 109.6 |
| C9-C10-C11 | 111.8 |
| C9-C10-C14 | 109.4 |